## Computed geometry (gas phase, Å, at the energy minimum)

### O/N=C\c1ccc2c(c1)CCCC2, C11H13NO

Rotational constants (GHz): 1.767, 0.476, 0.381

26
O/N=C\c1ccc2c(c1)CCCC2 C11H13NO
O -2.57 0.82 3.16
N -1.49 0.98 4.04
C -0.35 0.81 3.47
C 0.06 0.48 2.10
C 1.44 0.39 1.88
C 1.93 0.09 0.62
C 1.07 -0.13 -0.46
C -0.31 -0.05 -0.24
C -0.80 0.26 1.03
C -1.30 -0.25 -1.37
C -0.68 -0.97 -2.57
C 0.64 -0.32 -2.94
C 1.64 -0.49 -1.81
H -3.31 0.99 3.74
H 0.46 0.94 4.18
H 2.12 0.57 2.70
H 3.00 0.03 0.46
H -1.87 0.31 1.17
H -1.66 0.73 -1.70
H -2.16 -0.80 -1.00
H -0.51 -2.02 -2.32
H -1.38 -0.95 -3.41
H 1.04 -0.74 -3.86
H 0.47 0.75 -3.12
H 1.97 -1.53 -1.78
H 2.54 0.11 -1.98

### N#Cc1nc(C2CC2)cs1, C7H6N2S

Rotational constants (GHz): 3.074, 0.669, 0.574

16
N#Cc1nc(C2CC2)cs1 C7H6N2S
N 3.52 -1.16 -3.42
C 2.83 -0.89 -2.52
C 2.03 -0.57 -1.39
N 0.74 -0.36 -1.45
C 0.24 -0.07 -0.21
C -1.20 0.19 -0.07
C -1.93 -0.26 1.17
C -1.69 1.20 0.94
C 1.18 -0.05 0.79
S 2.73 -0.41 0.17
H -1.73 0.14 -1.01
H -1.34 -0.76 1.92
H -2.94 -0.64 1.04
H -0.94 1.69 1.54
H -2.53 1.82 0.66
H 1.04 0.15 1.84

### CO[C@@H]1CC[C@H]1C1CCC1, C9H16O

Rotational constants (GHz): 2.341, 0.804, 0.631

26
CO[C@@H]1CC[C@H]1C1CCC1 C9H16O
C 0.75 0.81 3.27
O 0.69 0.96 1.87
C 0.52 -0.28 1.23
C 1.71 -1.26 1.17
C 1.28 -1.57 -0.28
C 0.51 -0.22 -0.30
C -0.80 -0.11 -1.02
C -1.56 1.23 -1.00
C -1.99 0.95 -2.45
C -0.81 -0.03 -2.56
H 1.58 0.16 3.57
H 0.91 1.80 3.70
H -0.18 0.40 3.66
H -0.38 -0.78 1.61
H 1.75 -2.08 1.88
H 2.65 -0.71 1.19
H 0.59 -2.41 -0.33
H 2.06 -1.71 -1.02
H 1.19 0.58 -0.61
H -1.47 -0.92 -0.69
H -0.85 2.06 -0.95
H -2.33 1.38 -0.24
H -2.03 1.79 -3.15
H -2.94 0.42 -2.49
H -0.94 -0.95 -3.13
H 0.09 0.48 -2.92

### CS(=O)(=O)[C@@]1(C(=O)CNO)CS[C@@]2(F)[C@@H](F)N[C@H](C(=O)O)[C@@H]21, C10H14F2N2O6S2

Rotational constants (GHz): 0.293, 0.233, 0.220

36
CS(=O)(=O)[C@@]1(C(=O)CNO)CS[C@@]2(F)[C@@H](F)N[C@H](C(=O)O)[C@@H]21 C10H14F2N2O6S2
C -2.42 1.71 -0.96
S -0.85 2.31 -0.44
O -1.02 2.99 0.82
O -0.23 2.98 -1.54
C 0.24 0.89 -0.08
C 0.24 -0.05 -1.30
O -0.77 -0.68 -1.54
C 1.45 -0.10 -2.19
N 1.32 -1.20 -3.12
O 2.16 -0.89 -4.24
C 1.61 1.56 0.21
S 2.59 0.43 1.27
C 1.18 -0.62 1.55
F 1.22 -1.72 0.67
C 0.84 -1.21 2.91
F 0.97 -0.22 3.88
N -0.52 -1.59 2.69
C -1.22 -0.68 1.76
C -2.06 -1.49 0.77
O -3.10 -1.06 0.34
O -1.62 -2.71 0.48
C -0.05 0.21 1.26
H -3.01 2.61 -1.04
H -2.83 1.03 -0.21
H -2.32 1.21 -1.91
H 1.52 0.87 -2.70
H 2.35 -0.24 -1.59
H 0.37 -1.19 -3.49
H 2.71 -1.67 -4.32
H 1.45 2.49 0.76
H 2.16 1.78 -0.70
H 1.46 -2.05 3.22
H -1.03 -1.84 3.52
H -1.94 -0.04 2.28
H -0.82 -2.86 1.00
H -0.02 1.03 1.98

### CS(=O)(=O)[C@@]1(C(=O)CNO)CS[C@@]2(F)[C@H]1[C@@H](C(=O)O)N[C@@H]2F, C10H14F2N2O6S2

Rotational constants (GHz): 0.335, 0.263, 0.211

36
CS(=O)(=O)[C@@]1(C(=O)CNO)CS[C@@]2(F)[C@H]1[C@@H](C(=O)O)N[C@@H]2F C10H14F2N2O6S2
C 2.05 2.76 -0.49
S 0.59 1.95 0.08
O 0.32 2.39 1.42
O -0.44 2.15 -0.92
C 0.97 0.18 0.14
C 1.52 -0.28 -1.24
O 2.63 0.07 -1.56
C 0.70 -1.17 -2.15
N -0.61 -0.60 -2.32
O -0.48 0.47 -3.25
C 2.12 -0.04 1.18
S 1.78 -1.63 2.02
C 0.08 -1.08 2.08
F -0.01 -0.00 2.94
C -0.25 -0.63 0.67
C -1.73 -0.23 0.88
C -2.63 -0.28 -0.36
O -3.18 -1.30 -0.70
O -2.84 0.86 -1.01
N -2.19 -1.28 1.80
C -1.09 -1.99 2.40
F -1.26 -2.11 3.76
H 2.88 2.50 0.16
H 1.81 3.82 -0.40
H 2.25 2.48 -1.52
H 1.26 -1.28 -3.08
H 0.60 -2.16 -1.68
H -1.23 -1.27 -2.77
H -0.75 1.23 -2.74
H 2.10 0.74 1.93
H 3.09 -0.08 0.69
H -0.29 -1.54 0.08
H -1.81 0.75 1.35
H -2.18 1.52 -0.74
H -2.83 -1.90 1.31
H -0.95 -3.00 2.01